A relaxed molecule: calculated positions (Å); atoms in the order of the SMILES, hydrogens last

atom  x (Å)   y (Å)   z (Å)
C1    1.366   2.522   3.015
O2    0.264   1.634   3.082
C3    -0.003  0.898   1.976
C4    -1.098  0.037   2.068
C5    -1.446  -0.742  0.984
C6    -0.724  -0.701  -0.223
C7    -1.212  -1.568  -1.289
C8    -0.845  -1.850  -2.558
C9    0.275   -1.347  -3.363
O10   1.147   -0.567  -3.061
O11   0.232   -1.903  -4.598
C12   0.374   0.163   -0.290
C13   0.732   0.956   0.794
H14   2.298   1.979   2.857
H15   1.231   3.254   2.217
H16   1.398   3.031   3.972
H17   -1.658  0.001   2.991
H18   -2.300  -1.402  1.064
H19   -2.095  -2.119  -0.980
H20   -1.458  -2.562  -3.090
H21   0.988   -1.539  -5.075
H22   0.952   0.216   -1.197
H23   1.586   1.608   0.701

Bonds of each atom but hydrogen, with their lengths:
C1: O2 1.417, H14 1.090, H15 1.091, H16 1.084
O2: C1 1.417, C3 1.355
C3: O2 1.355, C4 1.396, C13 1.393
C4: C3 1.396, C5 1.379, H17 1.080
C5: C4 1.379, C6 1.407, H18 1.082
C6: C5 1.407, C7 1.458, C12 1.399
C7: C6 1.458, C8 1.351, H19 1.086
C8: C7 1.351, C9 1.468, H20 1.080
C9: C8 1.468, O10 1.208, O11 1.355
O10: C9 1.208
O11: C9 1.355, H21 0.965
C12: C6 1.399, C13 1.390, H22 1.077
C13: C3 1.393, C12 1.390, H23 1.078

Double bonds: C7=C8, C9=O10
Aromatic bonds: C3:C4, C3:C13, C4:C5, C5:C6, C6:C12, C12:C13

SMILES: COc1ccc(/C=C\C(=O)O)cc1